**Reaction enthalpies from bond strengths (calculated, gas phase, 298.15 K, bond dissociation enthalpies in kJ/mol, ±2 kJ/mol)**

C=Cc1ncc(N)cn1 + Cl -> C=CCl + Nc1cncnc1
Broken: C-C in C=Cc1ncc(N)cn1 484.0, Cl-H in Cl 431.1
Formed: C-Cl in C=CCl 396.0, C-H in Nc1cncnc1 460.2
ΔH = 915.1 - 856.2 = 58.9 kJ/mol

C=Cc1ncc(O)cn1 + ClCl -> Oc1cnc(Cl)nc1 + C=CCl
Broken: C-C in C=Cc1ncc(O)cn1 484.5, Cl-Cl in ClCl 242.0
Formed: C-Cl in Oc1cnc(Cl)nc1 392.7, C-Cl in C=CCl 396.0
ΔH = 726.5 - 788.7 = -62.2 kJ/mol

CC(C)c1cncnc1 + Br -> CC(C)c1cnc(Br)nc1 + [H][H]
Broken: C-H in CC(C)c1cncnc1 456.3, Br-H in Br 364.7
Formed: C-Br in CC(C)c1cnc(Br)nc1 326.5, H-H in [H][H] 435.4
ΔH = 821.0 - 761.9 = 59.1 kJ/mol

CCc1cncnc1 + Cl -> CCl + Cc1cncnc1
Broken: C-C in CCc1cncnc1 327.8, Cl-H in Cl 431.1
Formed: C-Cl in CCl 349.7, C-H in Cc1cncnc1 378.4
ΔH = 758.9 - 728.1 = 30.8 kJ/mol